# Torsional profiles, calculated (gas phase, the rest relaxed at each angle, atoms numbered as in the SMILES, hydrogens last, machine-learned potential, ±0.004 eV)

## O=C1C[C@@H](S)CO1

C3-C4-S5-H11 angle (degrees): torsional energy (eV)
- -120: 0.099
- -60: 0.027
- 0: 0.072
- 60: 0.000
- 120: 0.084
- 180: 0.029

## c1cc(C2CCC2)n[nH]1

C2-C3-C4-C5 angle (degrees): torsional energy (eV)
- -120: 0.002
- -60: 0.000
- 0: 0.035
- 60: 0.000
- 120: 0.002
- 180: 0.016

## C=C/C=C/C(F)(F)F

C3-C4-C5-F6 angle (degrees): torsional energy (eV)
- -120: 0.000
- -60: 0.074
- 0: 0.000
- 60: 0.074
- 120: 0.000
- 180: 0.074

## C=CC[C@@H]1CCOC1=O

C1-C2-C3-C4 angle (degrees): torsional energy (eV)
- -120: 0.021
- -60: 0.099
- 0: 0.029
- 60: 0.117
- 120: 0.000
- 180: 0.111